Distorted molecules: computed positions (Å), displacements from the relaxed shape (Å), forces (eV/Å, ±0.009) and work on the way back, half of force times distance (eV); atoms in the order of the SMILES, hydrogens last

C=C[C@@H](NC(C)=O)OC/C=C/OC

28
positions, displacements, forces, work
C 1.922 -0.057 -2.740 -0.005 -0.006 0.009 0.586 -0.105 -1.032 0.006
C 1.470 0.930 -1.991 -0.016 -0.022 0.005 0.275 1.191 -0.803 0.017
C 0.758 0.765 -0.728 -0.025 0.016 -0.036 1.576 -2.752 2.092 0.079
N 1.619 1.174 0.404 0.000 -0.014 -0.004 0.471 1.414 -1.084 0.008
C 1.771 0.463 1.531 0.005 -0.029 -0.038 0.505 1.135 1.482 0.043
C 2.633 1.173 2.620 -0.008 0.020 0.015 0.860 -1.225 -2.122 0.032
O 1.213 -0.588 1.757 -0.005 -0.011 -0.018 -0.203 -0.737 -0.006 -0.005
O -0.382 1.430 -0.733 0.028 -0.062 0.017 -2.774 2.548 -0.715 0.124
C -1.377 1.095 0.256 -0.012 -0.002 0.011 0.028 0.171 -1.074 0.006
C -2.053 -0.161 -0.108 -0.012 0.028 -0.010 -0.021 -0.286 0.231 0.005
C -1.837 -1.251 0.603 -0.026 0.042 -0.020 0.892 -1.645 1.353 0.060
O -2.361 -2.503 0.408 -0.015 0.015 -0.030 0.749 0.697 0.808 0.013
C -3.259 -2.637 -0.641 -0.006 0.003 -0.001 -0.101 0.162 -0.852 -0.001
H 1.773 -1.078 -2.429 -0.014 0.002 0.018 0.064 -0.219 -0.100 0.002
H 2.456 0.150 -3.693 0.020 0.020 -0.009 -0.488 -0.299 0.900 0.012
H 1.600 1.963 -2.313 -0.015 -0.019 -0.006 0.010 -0.124 0.025 -0.001
H 0.571 -0.306 -0.518 -0.009 0.003 -0.001 0.257 0.180 -0.197 0.001
H 2.082 2.096 0.338 0.006 0.017 0.016 -0.501 -1.076 0.087 0.010
H 3.316 1.903 2.147 -0.009 0.019 -0.030 -0.255 -0.369 0.443 0.009
H 1.998 1.650 3.303 -0.003 -0.006 -0.026 -0.901 0.668 0.942 0.013
H 3.186 0.376 3.121 -0.017 -0.010 -0.007 0.031 0.310 0.019 0.002
H -0.881 1.032 1.197 -0.002 0.006 -0.024 0.136 -0.101 0.909 0.011
H -2.111 1.904 0.255 -0.033 -0.015 -0.022 0.435 0.161 -0.025 0.008
H -2.687 -0.230 -0.954 0.009 -0.041 0.003 -0.456 0.403 -0.690 0.011
H -1.116 -1.271 1.451 0.006 0.019 -0.006 -0.722 0.043 -0.719 0.000
H -3.598 -3.659 -0.641 -0.009 0.012 -0.001 -0.166 -0.283 0.101 0.001
H -2.766 -2.448 -1.604 -0.002 -0.037 -0.016 -0.137 0.094 0.099 0.002
H -4.101 -1.959 -0.521 0.005 0.013 -0.015 -0.154 0.044 -0.073 0.000

Sum of the work: 0.467 eV. Energy above the relaxed shape: 0.457 eV

CCN(C(=O)O)N(C)C

21
positions, displacements, forces, work
C -0.700 -1.331 -1.862 -0.022 -0.092 0.036 2.686 2.307 -2.755 0.185
C -0.015 -1.364 -0.475 0.101 -0.048 0.013 -11.278 4.105 -1.794 0.680
N -0.569 -0.171 0.275 -0.056 0.019 -0.073 7.899 1.224 -1.237 0.164
C -1.689 -0.123 0.830 0.096 0.024 -0.036 -7.101 -2.226 1.882 0.401
O -2.538 -1.047 0.594 0.063 -0.037 -0.062 1.749 2.713 1.074 0.028
O -1.947 0.940 1.655 0.087 0.006 0.035 0.104 -0.475 -0.371 0.003
N 0.431 0.952 0.707 0.059 0.103 0.025 -5.987 -2.406 -1.247 0.316
C 0.822 1.442 -0.503 -0.037 -0.102 0.000 3.078 4.731 -2.550 0.298
C 1.360 0.427 1.509 -0.106 0.050 -0.015 5.434 -3.250 3.354 0.394
H -1.774 -1.189 -1.915 -0.010 0.026 -0.056 -0.009 -0.665 0.642 0.027
H -0.320 -0.337 -2.432 0.004 0.013 -0.013 -0.614 -2.070 1.169 0.022
H -0.304 -2.149 -2.534 0.069 -0.035 -0.063 -0.782 0.608 0.866 0.065
H 0.896 -1.397 -0.528 -0.077 -0.057 -0.023 9.633 -0.115 -0.185 0.365
H -0.501 -2.106 -0.034 -0.042 0.122 -0.031 -1.153 -3.649 2.363 0.235
H -1.141 1.503 1.699 0.067 0.054 0.093 -0.542 -0.643 -0.314 0.050
H 1.552 0.793 -1.160 0.067 -0.109 -0.027 -1.461 1.016 1.168 0.120
H -0.039 1.901 -1.068 -0.050 0.005 0.015 0.863 -1.098 0.368 0.022
H 1.396 2.441 -0.171 -0.058 0.044 0.012 -0.487 -1.980 -1.145 0.036
H 2.122 -0.292 1.008 -0.015 0.020 0.010 -1.277 0.511 0.304 -0.016
H 1.049 -0.107 2.471 -0.003 0.018 0.076 -0.315 0.835 -1.545 0.051
H 2.090 1.165 1.856 0.044 -0.072 0.005 -0.440 0.529 -0.049 0.029

Sum of the work: 3.477 eV. Energy above the relaxed shape: 3.396 eV